Reaction energies (computed, gas phase, 298.15 K, ±3 kJ/mol)

reaction	type	reaction enthalpy (kJ/mol)
COC(O)C(C)CC1CC1 = CC(C=O)CC1CC1 + CO	reverse of the addition of methanol to the carbonyl group	47.1
CCCCC(C)C=O = CC(C=O)CC1CC1 + [H][H]	reverse of the opening of the three-membered ring with hydrogen	150.0
CCC1CC1 + CCC=O = CC(C=O)CC1CC1 + C	reverse of the exchange of groups with methane	-15.2
CN=CC(C)CC1CC1 + O = CC(C=O)CC1CC1 + CN	reverse of the imine formation with methylamine	19.8
N#CC1CCC(S(=O)(=O)CCl)CC1Cl + Cl = CS(=O)(=O)C1CCC(C#N)C(Cl)C1 + ClCl	reverse of the chlorination of a saturated carbon	95.2
C#N + CC1CCC(S(C)(=O)=O)CC1Cl = CS(=O)(=O)C1CCC(C#N)C(Cl)C1 + C	reverse of the exchange of groups with methane	-27.0
CS(=O)(=O)C1CCC(C#N)C(Cl)C1Cl + Cl = CS(=O)(=O)C1CCC(C#N)C(Cl)C1 + ClCl	reverse of the chlorination of a saturated carbon	105.0
CS(=O)(=O)C1CCC(C#N)C(O)C1 + Cl = CS(=O)(=O)C1CCC(C#N)C(Cl)C1 + O	reverse of the exchange of chlorine for hydroxyl	-10.1
CSC(C1CC=CCC1)S(C)=O = C=CC(SC)S(C)=O + C=CC=C	reverse of the Diels-Alder reaction with 1,3-butadiene	165.5
CSC(C(Br)CBr)S(C)=O = C=CC(SC)S(C)=O + BrBr	reverse of the addition of bromine to the C=C bond	120.0
CSC(C(C)Br)S(C)=O = C=CC(SC)S(C)=O + Br	reverse of the addition of hydrogen bromide to the C=C bond	76.1
C=C + CSC(C)S(C)=O = C=CC(SC)S(C)=O + C	reverse of the exchange of groups with methane	-18.2
COC(C)=NC(Cl)c1ccc([N+](=O)[O-])cc1 + Cl = COC(C)=NCc1ccc([N+](=O)[O-])cc1 + ClCl	reverse of the chlorination of a saturated carbon	128.6
COC(C)=NCc1ccc([N+](=O)[O-])c([N+](=O)[O-])c1 + O = COC(C)=NCc1ccc([N+](=O)[O-])cc1 + O[N+](=O)[O-]	reverse of the nitration of the aromatic ring with nitric acid	83.8
COC(C)=NCc1ccc([N+](=O)[O-])cc1[N+](=O)[O-] + O = COC(C)=NCc1ccc([N+](=O)[O-])cc1 + O[N+](=O)[O-]	reverse of the nitration of the aromatic ring with nitric acid	110.9
COC(C)=NCc1ccc([N+](=O)[O-])c(Cl)c1 + Cl = COC(C)=NCc1ccc([N+](=O)[O-])cc1 + ClCl	reverse of the chlorination of the aromatic ring	93.5
CC(O)CC(=N)O = CC(=O)CC(=N)O + [H][H]	reverse of the hydrogenation of the C=O bond	62.3
COC(C)(O)CC(=N)O = CC(=O)CC(=N)O + CO	reverse of the addition of methanol to the carbonyl group	38.8
CC(O)(C#N)CC(=N)O = CC(=O)CC(=N)O + C#N	reverse of the addition of hydrogen cyanide to the carbonyl group	47.8
CC(=N)O + CC(C)=O = CC(=O)CC(=N)O + C	reverse of the exchange of groups with methane	-5.4
CC(C)(C)CNS(=O)(=O)C(N)Cl + Cl = CC(C)(C)CNS(=O)(=O)CN + ClCl	reverse of the chlorination of a saturated carbon	118.1
CC(C)(C)C(Cl)NS(=O)(=O)CN + Cl = CC(C)(C)CNS(=O)(=O)CN + ClCl	reverse of the chlorination of a saturated carbon	134.7
CC(C)(C)C + CNS(=O)(=O)CN = CC(C)(C)CNS(=O)(=O)CN + C	reverse of the exchange of groups with methane	-21.6
CC(C)C + CCNS(=O)(=O)CN = CC(C)(C)CNS(=O)(=O)CN + C	reverse of the exchange of groups with methane	-21.9